Calculated bond strengths (gas phase, 298.15 K, from a machine-learned potential, ±0.5 kcal/mol):

**O=CCC(O)=CCF**

bond	radicals formed	bond dissociation enthalpy (kcal/mol)
C-H	O=CCC(O)=[C]CF + [H] (hydrogen atom)	113.1
C-O	O=CC[C]=CCF + [OH] (hydroxyl radical)	111.2
C-C	[CH]=C(O)CC=O + [CH2]F	105.4
C-F	[CH2]C=C(O)CC=O + [F] (fluorine atom)	96.3
C-C	[CH2]C=O + O[C]=CCF	95.1
C-H	O=[C]CC(O)=CCF + [H] (hydrogen atom)	90.4
O-H	[O]C(=CCF)CC=O + [H] (hydrogen atom)	84.7
C-H	O=CCC(O)=C[CH]F + [H] (hydrogen atom)	84.2
C-H	O=C[CH]C(O)=CCF + [H] (hydrogen atom)	75.6
C-C	[CH]=O (formyl radical) + [CH2]C(O)=CCF	70.4

**NCC1CN([N+](=O)[O-])CCO1**

bond	radicals formed	bond dissociation enthalpy (kcal/mol)
N-H	[NH]CC1CN([N+](=O)[O-])CCO1 + [H] (hydrogen atom)	100.4
C-H	NCC1CN([N+](=O)[O-])C[CH]O1 + [H] (hydrogen atom)	97.5
C-H	NC[C]1CN([N+](=O)[O-])CCO1 + [H] (hydrogen atom)	97.0
C-H	NCC1CN([N+](=O)[O-])[CH]CO1 + [H] (hydrogen atom)	94.3
C-H	NCC1[CH]N([N+](=O)[O-])CCO1 + [H] (hydrogen atom)	94.2
C-H	N[CH]C1CN([N+](=O)[O-])CCO1 + [H] (hydrogen atom)	91.8
C-N	[NH2] (amino radical) + [CH2]C1CN([N+](=O)[O-])CCO1	87.3
C-C	[CH2]N + O=[N+]([O-])N1C[CH]OCC1	82.9
N-N	NCC1C[N]CCO1 + O=[N+][O-]	47.6

**CSc1cccnc1OS(C)(=O)=O**

bond	radicals formed	bond dissociation enthalpy (kcal/mol)
C-H	CSc1c[c]cnc1OS(C)(=O)=O + [H] (hydrogen atom)	114.2
C-H	CSc1[c]ccnc1OS(C)(=O)=O + [H] (hydrogen atom)	112.4
C-H	CSc1cc[c]nc1OS(C)(=O)=O + [H] (hydrogen atom)	109.8
C-H	[CH2]S(=O)(=O)Oc1ncccc1SC + [H] (hydrogen atom)	105.0
C-O	CSc1[c]nccc1 + CS([O])(=O)=O	99.0
C-H	[CH2]Sc1cccnc1OS(C)(=O)=O + [H] (hydrogen atom)	95.7
C-S	C[S] + CS(=O)(=O)Oc1[c]cccn1	88.7
C-S	CSc1cccnc1O[S](=O)=O + [CH3] (methyl radical)	79.1
C-S	[CH3] (methyl radical) + CS(=O)(=O)Oc1ncccc1[S]	70.4
O-S	CSc1cccnc1[O] + C[S](=O)=O	59.2